Calculated conformers (gas phase, atoms numbered as in the SMILES, hydrogens last, ±0.4 kJ/mol)

CSc1cc([C@@H]2CO2)on1

conformer: shape | relative energy (kJ/mol)
- 1: C1-S2-C3-C4 180°; C4-C5-C6-C7 61° | 0.00
- 2: C1-S2-C3-C4 179°; C4-C5-C6-C7 -162° | 1.49
- 3: C1-S2-C3-C4 179°; C4-C5-C6-C7 134° | 8.69

CSc1cc(CN)no1

- 1: C1-S2-C3-C4 0°; C4-C5-C6-N7 -47°; C5-C6-N7-H16 -67° | 0.00
- 2: C1-S2-C3-C4 179°; C4-C5-C6-N7 -49°; C5-C6-N7-H16 -68° | 0.34
- 3: C1-S2-C3-C4 159°; C4-C5-C6-N7 71°; C5-C6-N7-H16 -59° | 1.00
- 4: C1-S2-C3-C4 -173°; C4-C5-C6-N7 71°; C5-C6-N7-H16 59° | 1.13